Enthalpies of homolysis of CP(C)C1CCC2CCNCCCC21C(=O)c1nnno1, calculated (isolated molecules, 298.15 K, some bonds left out, machine-learned potential, ±3 kJ/mol)

bond,radicals formed,enthalpy of homolysis (kJ/mol)
C-P,methyl radical ([CH3]) + C[P]C1CCC2CCNCCCC21C(=O)c1nnno1,314.9
C-P,C[P]C + O=C(c1nnno1)C12[CH]CCC1CCNCCC2,290.4
C-C,CP(C)C1CCC2CCNCCC[C]21 + O=[C]c1nnno1,354.5
C-H,[CH2]P(C)C1CCC2CCNCCCC21C(=O)c1nnno1 + hydrogen atom ([H]),411.3
C-H,CP(C)[C]1CCC2CCNCCCC12C(=O)c1nnno1 + hydrogen atom ([H]),382.4
C-H,CP(C)C1[CH]CC2CCNCCCC21C(=O)c1nnno1 + hydrogen atom ([H]),408.4
C-H,CP(C)C1C[CH]C2CCNCCCC21C(=O)c1nnno1 + hydrogen atom ([H]),409.6
C-H,CP(C)C1CC[C]2CCNCCCC21C(=O)c1nnno1 + hydrogen atom ([H]),388.3
C-H,CP(C)C1CCC2[CH]CNCCCC21C(=O)c1nnno1 + hydrogen atom ([H]),401.5
C-H,CP(C)C1CCC2C[CH]NCCCC21C(=O)c1nnno1 + hydrogen atom ([H]),391.6
N-H,CP(C)C1CCC2CC[N]CCCC21C(=O)c1nnno1 + hydrogen atom ([H]),412.3
C-H,CP(C)C1CCC2CCN[CH]CCC21C(=O)c1nnno1 + hydrogen atom ([H]),391.7
C-H,CP(C)C1CCC2CCNC[CH]CC21C(=O)c1nnno1 + hydrogen atom ([H]),398.9
C-H,CP(C)C1CCC2CCNCC[CH]C21C(=O)c1nnno1 + hydrogen atom ([H]),409.7